## Deprotonation enthalpies, calculated (gas phase, 298.15 K, ±2 kJ/mol)

### C=Cc1nc(OC)c[nH]1

{"ion_formed": "C=Cc1nc(OC)c[n-]1", "atom": "N", "deprotonation_enthalpy_kj_per_mol": 1438}

### Nc1ccc(C2C=CCOO2)cc1

{"ion_formed": "[NH-]c1ccc(C2C=CCOO2)cc1", "atom": "N", "deprotonation_enthalpy_kj_per_mol": 1508}

### CC(=O)NCNC(=O)CC(C)C

{"ion_formed": "CC(=O)NC[N-]C(=O)CC(C)C", "atom": "N", "deprotonation_enthalpy_kj_per_mol": 1463}
{"ion_formed": "CC(=O)[N-]CNC(=O)CC(C)C", "atom": "N", "deprotonation_enthalpy_kj_per_mol": 1466}
{"ion_formed": "CC(=O)NCNC(=O)[CH-]C(C)C", "atom": "C", "deprotonation_enthalpy_kj_per_mol": 1532}
{"ion_formed": "[CH2-]C(=O)NCNC(=O)CC(C)C", "atom": "C", "deprotonation_enthalpy_kj_per_mol": 1533}